Computed reaction enthalpies from bond strengths (gas phase, 298.15 K, bond dissociation enthalpies in kJ/mol, from a machine-learned potential, ±2 kJ/mol)

CC(=O)CC(C)(C)Cl + CCl → CCC(C)(Cl)CC(C)=O + Cl; broken C-H in CC(=O)CC(C)(C)Cl 427.0, C-Cl in CCl 349.7; formed C-C in CCC(C)(Cl)CC(C)=O 376.2, H-Cl in Cl 431.1; ΔH 776.7 - 807.3 = -30.6 kJ/mol

N#CCOc1cccc(C(=O)O)c1 + Cl → N#CCOc1ccc(Cl)c(C(=O)O)c1 + [H][H]; broken C-H in N#CCOc1cccc(C(=O)O)c1 480.5, Cl-H in Cl 431.1; formed C-Cl in N#CCOc1ccc(Cl)c(C(=O)O)c1 388.7, H-H in [H][H] 435.4; ΔH 911.6 - 824.1 = 87.5 kJ/mol

CC(=O)Nc1oc(C)cc1C=O + [H][H] → Cc1cc(C=O)co1 + CC(N)=O; broken C-N in CC(=O)Nc1oc(C)cc1C=O 498.3, H-H in [H][H] 435.4; formed C-H in Cc1cc(C=O)co1 500.5, N-H in CC(N)=O 466.9; ΔH 933.7 - 967.4 = -33.7 kJ/mol

CCc1cnc(Cc2ccccc2)cn1 + S → CCc1cnc(S)cn1 + Cc1ccccc1; broken C-C in CCc1cnc(Cc2ccccc2)cn1 367.2, S-H in S 380.5; formed C-S in CCc1cnc(S)cn1 354.4, C-H in Cc1ccccc1 374.7; ΔH 747.7 - 729.1 = 18.6 kJ/mol

C#CCCNC(=O)C(N)[N+](=O)[O-] + CCl → C#CCC + NC(C(=O)NCCl)[N+](=O)[O-]; broken C-C in C#CCCNC(=O)C(N)[N+](=O)[O-] 306.0, C-Cl in CCl 349.7; formed C-C in C#CCC 330.1, C-Cl in NC(C(=O)NCCl)[N+](=O)[O-] 321.8; ΔH 655.7 - 651.9 = 3.8 kJ/mol